## Calculated bond dissociation enthalpy by substituent (gas phase, 298.15 K, machine-learned potential, ±0.5 kcal/mol)

{"substituent": "trimethylsilyl", "molecule": "CC(=O)CCC(O)[Si](C)(C)C", "product": "CC(=O)CCC([O])[Si](C)(C)C + [H]", "bond_dissociation_enthalpy_kcal_per_mol": 94.4}
{"substituent": "H", "molecule": "CC(=O)CCCO", "product": "CC(=O)CCC[O] + [H]", "bond_dissociation_enthalpy_kcal_per_mol": 105.1}
{"substituent": "methyl", "molecule": "CC(=O)CCC(C)O", "product": "CC(=O)CCC(C)[O] + [H]", "bond_dissociation_enthalpy_kcal_per_mol": 105.3}
{"substituent": "cyclopropyl", "molecule": "CC(=O)CCC(O)C1CC1", "product": "CC(=O)CCC([O])C1CC1 + [H]", "bond_dissociation_enthalpy_kcal_per_mol": 105.5}
{"substituent": "amino", "molecule": "CC(=O)CCC(N)O", "product": "CC(=O)CCC(N)[O] + [H]", "bond_dissociation_enthalpy_kcal_per_mol": 105.8}
{"substituent": "hydroxy", "molecule": "CC(=O)CCC(O)O", "product": "CC(=O)CCC([O])O + [H]", "bond_dissociation_enthalpy_kcal_per_mol": 107.9}

{"substituent": "tert-butyl", "molecule": "C=Cc1ccc(C(C)(C)C)cc1", "product": "C=Cc1[c]cc(C(C)(C)C)cc1 + [H]", "bond_dissociation_enthalpy_kcal_per_mol": 111.8}
{"substituent": "benzyl", "molecule": "C=Cc1ccc(Cc2ccccc2)cc1", "product": "C=Cc1[c]cc(Cc2ccccc2)cc1 + [H]", "bond_dissociation_enthalpy_kcal_per_mol": 112.0}
{"substituent": "aminomethyl", "molecule": "C=Cc1ccc(CN)cc1", "product": "C=Cc1[c]cc(CN)cc1 + [H]", "bond_dissociation_enthalpy_kcal_per_mol": 112.0}
{"substituent": "4-aminophenyl", "molecule": "C=Cc1ccc(-c2ccc(N)cc2)cc1", "product": "C=Cc1[c]cc(-c2ccc(N)cc2)cc1 + [H]", "bond_dissociation_enthalpy_kcal_per_mol": 112.0}
{"substituent": "H", "molecule": "styrene, C=Cc1ccccc1", "product": "C=Cc1[c]cccc1 + [H]", "bond_dissociation_enthalpy_kcal_per_mol": 112.1}
{"substituent": "methoxy", "molecule": "C=Cc1ccc(OC)cc1", "product": "C=Cc1[c]cc(OC)cc1 + [H]", "bond_dissociation_enthalpy_kcal_per_mol": 112.1}
{"substituent": "bromo", "molecule": "C=Cc1ccc(Br)cc1", "product": "C=Cc1[c]cc(Br)cc1 + [H]", "bond_dissociation_enthalpy_kcal_per_mol": 112.3}
{"substituent": "dimethoxyphosphoryloxy", "molecule": "C=Cc1ccc(OP(=O)(OC)OC)cc1", "product": "C=Cc1[c]cc(OP(=O)(OC)OC)cc1 + [H]", "bond_dissociation_enthalpy_kcal_per_mol": 112.3}
{"substituent": "acetamido", "molecule": "C=Cc1ccc(NC(C)=O)cc1", "product": "C=Cc1[c]cc(NC(C)=O)cc1 + [H]", "bond_dissociation_enthalpy_kcal_per_mol": 112.3}
{"substituent": "azido", "molecule": "C=Cc1ccc(N=[N+]=[N-])cc1", "product": "C=Cc1[c]cc(N=[N+]=[N-])cc1 + [H]", "bond_dissociation_enthalpy_kcal_per_mol": 112.3}
{"substituent": "acetoxy", "molecule": "C=Cc1ccc(OC(C)=O)cc1", "product": "C=Cc1[c]cc(OC(C)=O)cc1 + [H]", "bond_dissociation_enthalpy_kcal_per_mol": 112.4}
{"substituent": "dimethylamino", "molecule": "C=Cc1ccc(N(C)C)cc1", "product": "C=Cc1[c]cc(N(C)C)cc1 + [H]", "bond_dissociation_enthalpy_kcal_per_mol": 112.4}
{"substituent": "azidocarbonyl", "molecule": "C=Cc1ccc(C(=O)N=[N+]=[N-])cc1", "product": "C=Cc1[c]cc(C(=O)N=[N+]=[N-])cc1 + [H]", "bond_dissociation_enthalpy_kcal_per_mol": 112.5}
{"substituent": "methylsulfonyl", "molecule": "C=Cc1ccc(S(C)(=O)=O)cc1", "product": "C=Cc1[c]cc(S(C)(=O)=O)cc1 + [H]", "bond_dissociation_enthalpy_kcal_per_mol": 112.6}
{"substituent": "methyl", "molecule": "C=Cc1ccc(C)cc1", "product": "C=Cc1[c]cc(C)cc1 + [H]", "bond_dissociation_enthalpy_kcal_per_mol": 112.7}
{"substituent": "hydroxymethyl", "molecule": "C=Cc1ccc(CO)cc1", "product": "C=Cc1[c]cc(CO)cc1 + [H]", "bond_dissociation_enthalpy_kcal_per_mol": 112.8}
{"substituent": "nitro", "molecule": "C=Cc1ccc([N+](=O)[O-])cc1", "product": "C=Cc1[c]cc([N+](=O)[O-])cc1 + [H]", "bond_dissociation_enthalpy_kcal_per_mol": 112.8}
{"substituent": "phenyl", "molecule": "C=Cc1ccc(-c2ccccc2)cc1", "product": "C=Cc1[c]cc(-c2ccccc2)cc1 + [H]", "bond_dissociation_enthalpy_kcal_per_mol": 112.8}
{"substituent": "dimethylphosphoryl", "molecule": "C=Cc1ccc(P(C)(C)=O)cc1", "product": "C=Cc1[c]cc(P(C)(C)=O)cc1 + [H]", "bond_dissociation_enthalpy_kcal_per_mol": 112.9}
{"substituent": "cyano", "molecule": "C=Cc1ccc(C#N)cc1", "product": "C=Cc1[c]cc(C#N)cc1 + [H]", "bond_dissociation_enthalpy_kcal_per_mol": 113.6}

{"substituent": "propynyl", "molecule": "C=CC(NC(C)=O)OC(=O)CC#CC", "product": "[CH]=C + CC#CCC(=O)O[CH]NC(C)=O", "bond_dissociation_enthalpy_kcal_per_mol": 96.9}
{"substituent": "H", "molecule": "C=CC(NC(C)=O)OC(C)=O", "product": "[CH]=C + CC(=O)N[CH]OC(C)=O", "bond_dissociation_enthalpy_kcal_per_mol": 97.5}
{"substituent": "2-furyl", "molecule": "C=CC(NC(C)=O)OC(=O)Cc1ccco1", "product": "[CH]=C + CC(=O)N[CH]OC(=O)Cc1ccco1", "bond_dissociation_enthalpy_kcal_per_mol": 97.6}
{"substituent": "trifluoromethoxy", "molecule": "C=CC(NC(C)=O)OC(=O)COC(F)(F)F", "product": "[CH]=C + CC(=O)N[CH]OC(=O)COC(F)(F)F", "bond_dissociation_enthalpy_kcal_per_mol": 98.3}
{"substituent": "4-methylphenyl", "molecule": "C=CC(NC(C)=O)OC(=O)Cc1ccc(C)cc1", "product": "[CH]=C + CC(=O)N[CH]OC(=O)Cc1ccc(C)cc1", "bond_dissociation_enthalpy_kcal_per_mol": 98.6}
{"substituent": "carboxy", "molecule": "C=CC(NC(C)=O)OC(=O)CC(=O)O", "product": "[CH]=C + CC(=O)N[CH]OC(=O)CC(=O)O", "bond_dissociation_enthalpy_kcal_per_mol": 98.9}